Calculated conformers (isolated molecules, atoms numbered as in the SMILES, hydrogens last, machine-learned potential, ±0.1 kcal/mol):

C(#CC1CCCC1)c1ccnnc1

| conformer | shape | energy above the lowest (kcal/mol) |
| --- | --- | --- |
| 1 | differs in other angles | 0.00 |
| 2 | differs in other angles | 0.03 |
| 3 | differs in other angles | 0.08 |
| 4 | differs in other angles | 0.48 |
| 5 | differs in other angles | 0.51 |

C(#C[C@H]1CCC[C@@H]1CNCc1ccccn1)c1ccccc1

| conformer | shape | energy above the lowest (kcal/mol) |
| --- | --- | --- |
| 1 | C6-C7-C8-N9 62°; C7-C8-N9-C10 53°; C8-N9-C10-C11 65°; N9-C10-C11-C12 41° | 0.00 |
| 2 | C6-C7-C8-N9 178°; C7-C8-N9-C10 -59°; C8-N9-C10-C11 -66°; N9-C10-C11-C12 -55° | 0.53 |
| 3 | C6-C7-C8-N9 -56°; C7-C8-N9-C10 -173°; C8-N9-C10-C11 -167°; N9-C10-C11-C12 -132° | 0.77 |
| 4 | C6-C7-C8-N9 -175°; C7-C8-N9-C10 179°; C8-N9-C10-C11 62°; N9-C10-C11-C12 -131° | 0.85 |
| 5 | C6-C7-C8-N9 61°; C7-C8-N9-C10 72°; C8-N9-C10-C11 161°; N9-C10-C11-C12 138° | 1.09 |

C(#C[C@H]1CCC[C@H]1NCc1cccc2ccccc12)c1c[nH]cn1

| conformer | shape | energy above the lowest (kcal/mol) |
| --- | --- | --- |
| 1 | C6-C7-N8-C9 -159°; C7-N8-C9-C10 -53°; N8-C9-C10-C11 106° | 0.00 |
| 2 | C6-C7-N8-C9 175°; C7-N8-C9-C10 -173°; N8-C9-C10-C11 104° | 0.09 |
| 3 | C6-C7-N8-C9 -177°; C7-N8-C9-C10 172°; N8-C9-C10-C11 -115° | 1.06 |
| 4 | C6-C7-N8-C9 -61°; C7-N8-C9-C10 -62°; N8-C9-C10-C11 117° | 1.50 |
| 5 | C6-C7-N8-C9 -82°; C7-N8-C9-C10 178°; N8-C9-C10-C11 -6° | 1.92 |

C(#C[C@H]1CCC[C@H]2CCCC[C@@H]21)c1cccnc1

| conformer | shape | energy above the lowest (kcal/mol) |
| --- | --- | --- |
| 1 | C2 on C3 equatorial; C8 on C7 equatorial; C11 on C12 equatorial; C6 on C7 equatorial; C3 on C12 equatorial | 0.00 |
| 2 | differs in other angles | 6.14 |
| 3 | differs in other angles | 6.32 |

C(#C[C@H]1CCC[C@@H]2CCCC[C@H]21)c1cccnc1

| conformer | shape | energy above the lowest (kcal/mol) |
| --- | --- | --- |
| 1 | differs in other angles | 0.00 |
| 2 | differs in other angles | 0.00 |
| 3 | differs in other angles | 6.04 |

C(#C[C@H]1CCC[C@@H]2CCCC[C@@H]21)c1cccnc1

| conformer | shape | energy above the lowest (kcal/mol) |
| --- | --- | --- |
| 1 | differs in other angles | 0.00 |
| 2 | differs in other angles | 0.04 |
| 3 | differs in other angles | 0.27 |
| 4 | differs in other angles | 2.04 |
| 5 | differs in other angles | 2.43 |